Conformers of C=C(CO/C=C\NC(C)=O)B(O)O, calculated (gas phase, atoms numbered as in the SMILES, hydrogens last, machine-learned potential, ±0.4 kJ/mol)

conformer,shape,energy above the lowest (kJ/mol)
1,C1-C2-C3-O4 132°; C2-C3-O4-C5 -70°; C3-O4-C5-C6 -159°; C5-C6-N7-C8 -180°; C6-N7-C8-C9 179°,0.00
2,C1-C2-C3-O4 3°; C2-C3-O4-C5 -172°; C3-O4-C5-C6 -154°; C5-C6-N7-C8 -179°; C6-N7-C8-C9 179°,9.91
3,C1-C2-C3-O4 128°; C2-C3-O4-C5 -60°; C3-O4-C5-C6 117°; C5-C6-N7-C8 -144°; C6-N7-C8-C9 -20°; hydrogen bond N7-H···O12 2.27 Å; hydrogen bond O12-H···O10 2.24 Å,10.49